Bonds broken and formed, calculated (isolated molecules, 298.15 K, bond dissociation enthalpies in kJ/mol, machine-learned potential, ±2 kJ/mol)

C#CC1CCCC1C(F)(F)F + Br -> C#CC1CC(Br)CC1C(F)(F)F + [H][H]
Broken: C-H in C#CC1CCCC1C(F)(F)F 408.5, Br-H in Br 364.7
Formed: C-Br in C#CC1CC(Br)CC1C(F)(F)F 285.9, H-H in [H][H] 435.4
ΔH = 773.2 - 721.3 = 51.9 kJ/mol

CC(=O)OCOC(=O)NCC(N)=O + ClCl -> Cl + CC(=O)OCOC(=O)NC(Cl)C(N)=O
Broken: H-C in CC(=O)OCOC(=O)NCC(N)=O 360.0, Cl-Cl in ClCl 242.0
Formed: H-Cl in Cl 431.1, C-Cl in CC(=O)OCOC(=O)NC(Cl)C(N)=O 287.3
ΔH = 602.0 - 718.4 = -116.4 kJ/mol